Conformers, calculated (gas phase, atoms numbered as in the SMILES, hydrogens last, ±0.004 eV)

**C[C@@H](CCCl)S(C)(=O)=O**

conformer,shape,energy above the lowest (eV)
1,C1-C2-C3-C4 -57°; C2-C3-C4-Cl5 -59°; C1-C2-S6-C7 65°,0.000
2,C1-C2-C3-C4 -64°; C2-C3-C4-Cl5 -62°; C1-C2-S6-C7 168°,0.004
3,C1-C2-C3-C4 -178°; C2-C3-C4-Cl5 59°; C1-C2-S6-C7 146°,0.021
4,C1-C2-C3-C4 -152°; C2-C3-C4-Cl5 65°; C1-C2-S6-C7 -55°,0.029
5,C1-C2-C3-C4 -176°; C2-C3-C4-Cl5 167°; C1-C2-S6-C7 52°,0.050

**CC#C[C@@H]1O[C@@H]1[S@](C)=O**

conformer,shape,energy above the lowest (eV)
1,O5-C6-S7-C8 -151°,0.000
2,O5-C6-S7-C8 -10°,0.125